Calculated geometry and vibrations (gas phase, Å, at the energy minimum)

N#C[C@@](N)(C[C@@H]1CO1)c1ccccc1, C11H12N2O:

26
N#C[C@@](N)(C[C@@H]1CO1)c1ccccc1
N 2.569 0.314 -1.841
C 1.725 -0.192 -1.231
C 0.685 -0.901 -0.445
N 0.547 -2.287 -0.884
C 1.132 -0.924 1.028
C 1.273 0.441 1.638
C 2.553 1.147 1.620
O 2.086 0.501 2.809
C -0.656 -0.192 -0.588
C -1.802 -0.843 -0.127
C -3.036 -0.209 -0.184
C -3.139 1.080 -0.700
C -2.002 1.728 -1.163
C -0.763 1.095 -1.108
H 1.436 -2.765 -0.807
H 0.267 -2.319 -1.857
H 0.388 -1.505 1.574
H 2.090 -1.442 1.106
H 0.366 1.032 1.701
H 3.405 0.677 1.147
H 2.567 2.228 1.664
H -1.719 -1.847 0.262
H -3.918 -0.721 0.174
H -4.100 1.572 -0.744
H -2.073 2.726 -1.572
H 0.117 1.606 -1.475

Vibrational wavenumbers, cm⁻¹: 40, 47, 79, 101, 135, 174, 192, 249, 274, 303, 344, 388, 409, 414, 442, 461, 522, 617, 626, 645, 711, 717, 781, 828, 845, 865, 878, 897, 942, 944, 996, 1011, 1017, 1020, 1042, 1052, 1100, 1104, 1139, 1147, 1163, 1176, 1184, 1205, 1212, 1264, 1289, 1320, 1336, 1357, 1361, 1457, 1484, 1487, 1532, 1537, 1632, 1650, 1660, 2274, 3049, 3106, 3118, 3143, 3183, 3188, 3197, 3205, 3211, 3215, 3495, 3585
Zero-point energy: 555 kJ/mol
Entropy at 298.15 K (vibrations below 60 cm^-1 counted as 60): 469.2 J/(mol K)
Rotational constants (GHz): 1.006, 0.512, 0.469

CO/C(CC(C)=O)=N/CS(C)(=O)=O, C7H13NO4S:

26
CO/C(CC(C)=O)=N/CS(C)(=O)=O
C -2.820 1.665 0.285
O -2.027 1.068 -0.740
C -1.255 0.044 -0.367
C -0.387 -0.385 -1.508
C 0.822 0.542 -1.626
C 1.849 0.135 -2.640
O 0.927 1.533 -0.940
N -1.300 -0.389 0.829
C -0.535 -1.537 1.230
S 1.216 -1.236 1.538
C 1.266 0.380 2.237
O 1.638 -2.193 2.519
O 1.891 -1.191 0.267
H -3.371 2.459 -0.206
H -3.496 0.933 0.720
H -2.180 2.067 1.067
H -0.954 -0.320 -2.438
H -0.027 -1.405 -1.392
H 2.344 -0.765 -2.275
H 1.377 -0.101 -3.594
H 2.580 0.928 -2.765
H -0.517 -2.358 0.507
H -0.923 -1.913 2.173
H 2.302 0.532 2.529
H 0.965 1.100 1.482
H 0.615 0.406 3.107

Vibrational wavenumbers, cm⁻¹: 64, 78, 87, 96, 103, 129, 133, 191, 193, 215, 227, 248, 271, 325, 336, 340, 388, 458, 461, 485, 529, 549, 634, 693, 717, 809, 832, 852, 867, 943, 983, 986, 999, 1026, 1089, 1124, 1162, 1183, 1190, 1212, 1224, 1246, 1310, 1332, 1355, 1361, 1369, 1396, 1453, 1456, 1463, 1475, 1484, 1488, 1489, 1492, 1506, 1717, 1781, 3029, 3048, 3059, 3061, 3068, 3123, 3124, 3132, 3142, 3167, 3167, 3175, 3177
Zero-point energy: 545 kJ/mol
Entropy at 298.15 K (vibrations below 60 cm^-1 counted as 60): 505.4 J/(mol K)
Rotational constants (GHz): 0.927, 0.608, 0.448

CO[C@@H]1CC[C@H]1C, C6H12O:

19
CO[C@@H]1CC[C@H]1C
C 1.498 1.610 1.567
O 1.244 0.318 1.062
C 0.207 0.325 0.121
C -1.249 0.518 0.594
C -1.643 -0.555 -0.447
C -0.177 -1.049 -0.431
C 0.469 -1.539 -1.705
H 0.614 2.024 2.059
H 1.805 2.291 0.767
H 2.302 1.523 2.292
H 0.441 1.021 -0.697
H -1.357 0.137 1.610
H -1.698 1.505 0.518
H -2.420 -1.264 -0.174
H -1.892 -0.105 -1.408
H -0.051 -1.771 0.378
H 1.538 -1.700 -1.562
H 0.028 -2.479 -2.037
H 0.341 -0.808 -2.505

Vibrational wavenumbers, cm⁻¹: 93, 136, 184, 210, 234, 261, 369, 460, 504, 594, 785, 810, 902, 935, 942, 957, 1043, 1076, 1138, 1157, 1169, 1182, 1187, 1219, 1235, 1256, 1261, 1283, 1298, 1372, 1408, 1421, 1480, 1486, 1500, 1503, 1505, 1510, 1516, 2973, 2996, 3030, 3052, 3058, 3065, 3067, 3104, 3111, 3124, 3135, 3139
Zero-point energy: 451 kJ/mol
Entropy at 298.15 K (vibrations below 60 cm^-1 counted as 60): 361.0 J/(mol K)
Rotational constants (GHz): 4.343, 1.932, 1.460

c1ncc2ccoc2n1, C6H4N2O:

13
c1ncc2ccoc2n1
C -1.406 -0.498 1.725
N -2.051 -0.744 0.578
C -1.395 -0.516 -0.561
C -0.090 -0.040 -0.540
C 0.949 0.332 -1.464
C 1.985 0.721 -0.691
O 1.711 0.633 0.652
C 0.444 0.168 0.735
N -0.160 -0.041 1.883
H -1.960 -0.692 2.633
H -1.926 -0.717 -1.482
H 0.928 0.314 -2.539
H 2.969 1.081 -0.930

Vibrational wavenumbers, cm⁻¹: 224, 240, 415, 443, 566, 596, 619, 655, 760, 791, 818, 886, 890, 916, 940, 995, 1057, 1131, 1162, 1202, 1256, 1309, 1322, 1378, 1429, 1480, 1574, 1622, 1648, 3182, 3205, 3266, 3291
Zero-point energy: 247 kJ/mol
Entropy at 298.15 K (vibrations below 60 cm^-1 counted as 60): 322.7 J/(mol K)
Rotational constants (GHz): 4.162, 1.745, 1.229

C[S@@](=O)c1ccc(C(F)F)o1, C6H6F2O2S:

17
C[S@@](=O)c1ccc(C(F)F)o1
C -0.737 -0.126 -2.739
S 0.808 0.639 -2.229
O 0.720 2.077 -2.551
C 0.485 0.543 -0.489
C 0.321 1.540 0.415
C 0.164 0.885 1.680
C 0.251 -0.443 1.429
C 0.157 -1.645 2.294
F 0.112 -1.249 3.585
F -0.987 -2.331 2.034
O 0.459 -0.680 0.103
H -0.788 -1.128 -2.316
H -0.723 -0.171 -3.825
H -1.556 0.497 -2.387
H 0.318 2.591 0.191
H 0.008 1.336 2.643
H 0.989 -2.336 2.164

Vibrational wavenumbers, cm⁻¹: 37, 47, 96, 116, 153, 210, 236, 253, 316, 356, 417, 483, 506, 585, 631, 662, 691, 809, 835, 890, 940, 954, 977, 986, 1024, 1101, 1126, 1144, 1170, 1238, 1247, 1329, 1354, 1388, 1440, 1454, 1469, 1555, 1650, 3045, 3104, 3155, 3163, 3274, 3285
Zero-point energy: 304 kJ/mol
Entropy at 298.15 K (vibrations below 60 cm^-1 counted as 60): 434.5 J/(mol K)
Rotational constants (GHz): 2.484, 0.485, 0.429

O=Cc1ccccc1NC(=O)N[C@@H]1CCO1, C11H12N2O3:

28
O=Cc1ccccc1NC(=O)N[C@@H]1CCO1
O 0.459 -3.029 0.448
C 0.435 -3.262 -0.751
C 0.294 -2.279 -1.823
C 0.299 -2.771 -3.132
C 0.173 -1.923 -4.215
C 0.037 -0.556 -3.977
C 0.027 -0.034 -2.692
C 0.156 -0.890 -1.592
N 0.153 -0.459 -0.276
C 0.044 0.837 0.184
O -0.064 1.819 -0.520
N 0.116 0.901 1.563
C -0.225 2.090 2.251
C 0.389 2.313 3.636
C -1.052 2.576 4.079
O -1.557 2.064 2.824
H 0.527 -4.303 -1.102
H 0.407 -3.839 -3.279
H 0.179 -2.309 -5.223
H -0.063 0.125 -4.811
H -0.078 1.023 -2.524
H 0.267 -1.209 0.396
H 0.006 0.044 2.080
H -0.115 2.915 1.552
H 0.802 1.397 4.051
H 1.109 3.120 3.728
H -1.296 3.632 4.200
H -1.430 2.009 4.926

Vibrational wavenumbers, cm⁻¹: 27, 35, 69, 80, 84, 123, 137, 208, 221, 240, 302, 307, 366, 379, 434, 439, 480, 518, 549, 604, 669, 720, 728, 746, 763, 771, 784, 840, 858, 892, 897, 920, 960, 971, 987, 1014, 1021, 1027, 1048, 1063, 1129, 1147, 1175, 1178, 1207, 1218, 1225, 1247, 1261, 1273, 1301, 1341, 1353, 1356, 1397, 1431, 1488, 1496, 1499, 1537, 1559, 1583, 1646, 1661, 1715, 1780, 2963, 3053, 3087, 3113, 3116, 3156, 3174, 3191, 3214, 3258, 3464, 3608
Zero-point energy: 585 kJ/mol
Entropy at 298.15 K (vibrations below 60 cm^-1 counted as 60): 503.3 J/(mol K)
Rotational constants (GHz): 1.244, 0.249, 0.215